# Calculated conformers (isolated molecules, atoms numbered as in the SMILES, hydrogens last, machine-learned potential, ±0.004 eV)

## CC(=O)Nc1ccnc(S(C)(=O)=O)n1

conformer: shape | energy above the lowest (eV)
- 1: C1-C2-N4-C5 179°; C2-N4-C5-C6 1°; N8-C9-S10-C11 -2° | 0.000
- 2: C1-C2-N4-C5 -178°; C2-N4-C5-C6 0°; N8-C9-S10-C11 179° | 0.080
- 3: C1-C2-N4-C5 0°; C2-N4-C5-C6 179°; N8-C9-S10-C11 -1° | 0.138
- 4: C1-C2-N4-C5 1°; C2-N4-C5-C6 179°; N8-C9-S10-C11 179° | 0.235

## CC(=O)Nc1nccc(C(=O)O)n1

- 1: C1-C2-N4-C5 0°; C2-N4-C5-N6 0°; C8-C9-C10-O11 0°; C9-C10-O12-H20 0°; hydrogen bond O12-H···N13 2.01 Å | 0.000
- 2: C1-C2-N4-C5 1°; C2-N4-C5-N6 179°; C8-C9-C10-O11 0°; C9-C10-O12-H20 0°; hydrogen bond O12-H···N13 1.99 Å | 0.008
- 3: C1-C2-N4-C5 180°; C2-N4-C5-N6 -180°; C8-C9-C10-O11 0°; C9-C10-O12-H20 0°; hydrogen bond O12-H···N13 1.97 Å | 0.034
- 4: C1-C2-N4-C5 0°; C2-N4-C5-N6 180°; C8-C9-C10-O11 0°; C9-C10-O12-H20 -180° | 0.076
- 5: C1-C2-N4-C5 -1°; C2-N4-C5-N6 1°; C8-C9-C10-O11 1°; C9-C10-O12-H20 -180° | 0.102

## CC(=O)Nc1nccc(F)n1

- 1: C1-C2-N4-C5 0°; C2-N4-C5-N6 -180° | 0.000
- 2: C1-C2-N4-C5 -179°; C2-N4-C5-N6 -170° | 0.167

## CC(=O)Oc1ccnc(C(F)(F)F)n1

- 1: C1-C2-O4-C5 -180°; C2-O4-C5-C6 -44°; N8-C9-C10-F11 120° | 0.000
- 2: C1-C2-O4-C5 178°; C2-O4-C5-C6 -42°; N8-C9-C10-F11 171° | 0.003
- 3: C1-C2-O4-C5 -180°; C2-O4-C5-C6 42°; N8-C9-C10-F11 -71° | 0.004
- 4: C1-C2-O4-C5 -176°; C2-O4-C5-C6 -85°; N8-C9-C10-F11 -17° | 0.028
- 5: C1-C2-O4-C5 -40°; C2-O4-C5-C6 161°; N8-C9-C10-F11 -152° | 0.109